Computed electron affinities of radicals (isolated molecules, 298.15 K, machine-learned potential, ±2 kJ/mol):

{"radical": "NC(=O)[C]1CN(C=O)CCO1", "anion": "NC(=O)[C-]1CN(C=O)CCO1", "electron_affinity_kj_per_mol": 161.6}
{"radical": "[O]C(c1cc[nH]c1)c1nnco1", "anion": "[O-]C(c1cc[nH]c1)c1nnco1", "electron_affinity_kj_per_mol": 255.7}
{"radical": "OC(C1=C[N]C=C1)c1nnco1", "anion": "OC(c1cc[n-]c1)c1nnco1", "electron_affinity_kj_per_mol": 276.6}
{"radical": "[NH]C(=O)C1CN(C=O)CCO1", "anion": "[NH-]C(=O)C1CN(C=O)CCO1", "electron_affinity_kj_per_mol": 320.4}